Electron affinities of radicals (computed, gas phase, 298.15 K, from a machine-learned potential, ±2 kJ/mol)

radical,anion,electron affinity (kJ/mol)
CN(C)[C](N)C(=O)NCO,CN(C)[C-](N)C(=O)NCO,117.4
CN(C)C([NH])C(=O)NCO,CN(C)C([NH-])C(=O)NCO,170.7
CN(C)C(N)C(=O)[N]CO,CN(C)C(N)C(=O)[N-]CO,307.0
CN(C)C(N)C(=O)NC[O],CN(C)C(N)C(=O)NC[O-],237.6
[C]#Cc1nc(SC)n[nH]1,[C-]#Cc1nc(SC)n[nH]1,365.6
C#CC1=NC(SC)=N[N]1,C#Cc1nc(SC)n[n-]1,315.7
COc1cnccc1C([O])=O,COc1cnccc1C(=O)[O-],370.6
[CH2]C(=O)c1cnc(SC)nc1,[CH2-]C(=O)c1cnc(SC)nc1,239.6
CP(C)C1C=CC([CH]C(=O)O)C=C1,CP(C)C1C=CC([CH-]C(=O)O)C=C1,196.6
CP(C)C1C=CC(CC([O])=O)C=C1,CP(C)C1C=CC(CC(=O)[O-])C=C1,347.5